Bond strengths of CSc1cscc1S, computed (gas phase, 298.15 K, from a machine-learned potential, ±0.5 kcal/mol)

| bond | radicals formed | bond dissociation enthalpy (kcal/mol) |
| --- | --- | --- |
| C-S | [CH3] (methyl radical) + [S]c1cscc1S | 64.7 |
| C-S | C[S] + Sc1[c]csc1 | 91.3 |
| C-S | CSc1[c]csc1 + [SH] (sulfanyl radical) | 92.5 |
| C-H | [CH2]Sc1cscc1S + [H] (hydrogen atom) | 95.6 |
| C-H | CSc1[c]scc1S + [H] (hydrogen atom) | 118.2 |
| C-H | CSc1cs[c]c1S + [H] (hydrogen atom) | 118.0 |
| S-H | CSc1cscc1[S] + [H] (hydrogen atom) | 80.3 |